Conformers, computed (gas phase, atoms numbered as in the SMILES, hydrogens last, ±0.4 kJ/mol)

CC#CCO[SiH2]C(C)=O:

conformer: shape | ΔE (kJ/mol)
1: C3-C4-O5-Si6 24°; C4-O5-Si6-C7 -70°; O5-Si6-C7-C8 -36° | 0.00
2: C3-C4-O5-Si6 -35°; C4-O5-Si6-C7 -48°; O5-Si6-C7-C8 167° | 5.62
3: C3-C4-O5-Si6 -48°; C4-O5-Si6-C7 -165°; O5-Si6-C7-C8 2° | 6.99

CC#CCO[SiH2]CN:

1: C3-C4-O5-Si6 80°; C4-O5-Si6-C7 -67°; O5-Si6-C7-N8 -55°; Si6-C7-N8-H18 64° | 0.00
2: C3-C4-O5-Si6 -53°; C4-O5-Si6-C7 -162°; O5-Si6-C7-N8 54°; Si6-C7-N8-H18 -177° | 0.76
3: C3-C4-O5-Si6 -56°; C4-O5-Si6-C7 -37°; O5-Si6-C7-N8 -50°; Si6-C7-N8-H18 -59° | 1.23
4: C3-C4-O5-Si6 -63°; C4-O5-Si6-C7 87°; O5-Si6-C7-N8 -174°; Si6-C7-N8-H18 72° | 3.54
5: C3-C4-O5-Si6 -177°; C4-O5-Si6-C7 175°; O5-Si6-C7-N8 -56°; Si6-C7-N8-H18 176° | 5.03

CC#CCO[SiH2]CO:

1: C3-C4-O5-Si6 -78°; C4-O5-Si6-C7 63°; O5-Si6-C7-O8 50°; Si6-C7-O8-H18 -59° | 0.00
2: C3-C4-O5-Si6 84°; C4-O5-Si6-C7 -73°; O5-Si6-C7-O8 68°; Si6-C7-O8-H18 -64° | 0.42
3: C3-C4-O5-Si6 80°; C4-O5-Si6-C7 -63°; O5-Si6-C7-O8 -50°; Si6-C7-O8-H18 62° | 0.70
4: C3-C4-O5-Si6 72°; C4-O5-Si6-C7 -71°; O5-Si6-C7-O8 178°; Si6-C7-O8-H18 -67° | 8.92
5: C3-C4-O5-Si6 93°; C4-O5-Si6-C7 -49°; O5-Si6-C7-O8 72°; Si6-C7-O8-H18 -166° | 9.08

CC#CCO[SiH2]F:

1: C3-C4-O5-Si6 41°; C4-O5-Si6-F7 57° | 0.00
2: C3-C4-O5-Si6 139°; C4-O5-Si6-F7 75° | 3.61
3: C3-C4-O5-Si6 47°; C4-O5-Si6-F7 156° | 5.57
4: C3-C4-O5-Si6 179°; C4-O5-Si6-F7 -179° | 12.97

CC#CCO[SiH2]OC(F)(F)F:

1: C3-C4-O5-Si6 -25°; C4-O5-Si6-O7 -57°; O5-Si6-O7-C8 149°; Si6-O7-C8-F9 -72° | 0.00
2: C3-C4-O5-Si6 75°; C4-O5-Si6-O7 -66°; O5-Si6-O7-C8 -70°; Si6-O7-C8-F9 139° | 0.30
3: C3-C4-O5-Si6 48°; C4-O5-Si6-O7 60°; O5-Si6-O7-C8 -119°; Si6-O7-C8-F9 58° | 1.32
4: C3-C4-O5-Si6 -62°; C4-O5-Si6-O7 79°; O5-Si6-O7-C8 -121°; Si6-O7-C8-F9 -77° | 2.77
5: C3-C4-O5-Si6 -167°; C4-O5-Si6-O7 -63°; O5-Si6-O7-C8 -175°; Si6-O7-C8-F9 -177° | 9.79

CC#CCO[SiH2]S:

1: C3-C4-O5-Si6 54°; C4-O5-Si6-S7 52°; O5-Si6-S7-H15 69° | 0.00
2: C3-C4-O5-Si6 60°; C4-O5-Si6-S7 -89°; O5-Si6-S7-H15 71° | 3.71
3: C3-C4-O5-Si6 96°; C4-O5-Si6-S7 -52°; O5-Si6-S7-H15 -57° | 4.75
4: C3-C4-O5-Si6 171°; C4-O5-Si6-S7 -59°; O5-Si6-S7-H15 -67° | 5.09
5: C3-C4-O5-Si6 55°; C4-O5-Si6-S7 162°; O5-Si6-S7-H15 -64° | 7.61